Calculated tautomers (gas phase, 298.15 K, ±2 kJ/mol):

tautomer A	tautomer B	ΔH (A to B) (kJ/mol)	ΔG (A to B) (kJ/mol)	B at equilibrium (%)
O=Cc1cccc2cc(F)[nH]c12	O=CC1C=CC=C2C=C(F)N=C21	163.1	158.8	<1
O=Cc1cccc2cc(F)[nH]c12	OC=c1cccc2c1=NC(F)=C2	77.9	80.0	<1